Calculated reaction energies (gas phase, 298.15 K, ±0.7 kcal/mol):

reaction: reaction enthalpy (kcal/mol)
- O=C(c1ccnnc1)C1CCC2NCSCC21 + OO -> O=C(c1ccnnc1)C1CCC2NCS(=O)CC21 + O: -51.8
- O=C(c1ccnnc1)C1CCC2NCSCC21 + C#N -> N#CC(O)(c1ccnnc1)C1CCC2NCSCC21: -6.9
- NS(=O)(=O)c1n[nH]c2ccncc12 + ClCl -> NS(=O)(=O)c1n[nH]c2c(Cl)cncc12 + Cl: -28.1
- NS(=O)(=O)c1n[nH]c2ccncc12 + O[N+](=O)[O-] -> NS(=O)(=O)c1n[nH]c2ccnc([N+](=O)[O-])c12 + O: -26.2
- CSCC(=O)C=CCC(F)(F)F + Cl -> CSCC(=O)CC(Cl)CC(F)(F)F: -12.9
- CSCC(=O)C=CCC(F)(F)F + CO -> COC(O)(C=CCC(F)(F)F)CSC: -9.8
- C=CC1CCC([SiH3])CC1 + Br -> [SiH3]C1CCC(CCBr)CC1: -17.1
- C=CC1CCC([SiH3])CC1 + Cl -> [SiH3]C1CCC(CCCl)CC1: -14.9
- CC(C)CNC(=O)C(N)S + C -> CC(=O)NCC(C)C + NCS: 5.7
- CC(C)CNC(=O)C(N)S + ClCl -> CC(C)C(Cl)NC(=O)C(N)S + Cl: -30.9
- CSc1cccc(NCS)c1 + ClCl -> CSc1cccc(NCS)c1Cl + Cl: -28.0
- CSc1cccc(NCS)c1 + O[N+](=O)[O-] -> CSc1ccc([N+](=O)[O-])c(NCS)c1 + O: -32.4